Geometry, computed (isolated molecules, Å, at the energy minimum)

33
C13H18OS
H -3.16 1.51 5.41
H 1.40 -2.16 -2.20
H -0.90 1.39 -2.20
H -0.16 -1.91 1.55
H -1.87 -1.37 -1.32
H 2.37 -1.35 -3.44
C -1.51 0.06 2.87
C -1.89 -0.41 -1.80
C 0.42 0.13 -0.98
C 1.80 1.23 -2.76
S -1.46 -1.30 3.93
C -0.93 0.07 1.54
C 2.89 -0.19 -1.02
C -2.16 1.11 3.47
H 0.64 0.97 -0.30
C 1.49 -1.25 -2.80
H -2.77 -0.13 -2.36
C -2.63 0.81 4.78
O 0.32 -1.06 -0.20
H -2.54 -0.95 6.09
H 3.78 -0.29 -1.65
H 1.82 2.13 -2.14
C -0.85 0.43 -1.71
H -2.30 2.06 2.98
H 0.61 -1.16 -3.43
C -0.27 -0.98 1.01
C 1.65 -0.03 -1.90
C -2.32 -0.46 5.16
H 2.82 -1.07 -0.39
H -1.07 0.97 0.97
H 2.74 1.18 -3.30
H 3.03 0.69 -0.38
H 1.00 1.32 -3.48

Structure: C=C[C@@H](O/C=C/c1cccs1)C(C)(C)C